Reaction energies (computed, gas phase, 298.15 K, ±0.03 eV)

reaction: type, heat of reaction (eV)
O=CCC=NC[N+](=O)[O-] + [H][H] (hydrogen) → O=CCCNC[N+](=O)[O-]: hydrogenation of the C=N bond, -1.180
O=CCC=NC[N+](=O)[O-] + [H][H] (hydrogen) → O=[N+]([O-])CN=CCCO: hydrogenation of the C=O bond, -0.898
O=CCC=NC[N+](=O)[O-] + OO (hydrogen peroxide) → O=C(O)CC=NC[N+](=O)[O-] + O (water): oxidation of the C(=O)-H group with hydrogen peroxide, -3.842
O=CCC=NC[N+](=O)[O-] + ClCl (chlorine) → O=CCC=NC(Cl)[N+](=O)[O-] + Cl (hydrogen chloride): chlorination of a saturated carbon, -1.163
O=CCC=NC[N+](=O)[O-] + CO (methanol) → COC(O)CC=NC[N+](=O)[O-]: addition of methanol to the carbonyl group, -0.619
O=CCC=NC[N+](=O)[O-] + C#N (hydrogen cyanide) → N#CC(O)CC=NC[N+](=O)[O-]: addition of hydrogen cyanide to the carbonyl group, -0.695
O=CCC=NC[N+](=O)[O-] + ClCl (chlorine) → O=CC(Cl)C=NC[N+](=O)[O-] + Cl (hydrogen chloride): chlorination of a saturated carbon, -1.083
O=CCC=NC[N+](=O)[O-] + O (water) → O=[N+]([O-])CN=CCC(O)O: hydration of the carbonyl group, -0.415
O=CCN=CCBr + OO (hydrogen peroxide) → O=C(O)CN=CCBr + O (water): oxidation of the C(=O)-H group with hydrogen peroxide, -3.812
O=CCN=CCBr + ClCl (chlorine) → O=CC(Cl)N=CCBr + Cl (hydrogen chloride): chlorination of a saturated carbon, -1.290
O=CCN=CCBr + Cl (hydrogen chloride) → O=CCN=CCCl + Br (hydrogen bromide): exchange of bromine for chlorine, 0.117
O=CCN=CCBr + [H][H] (hydrogen) → O=CCNCCBr: hydrogenation of the C=N bond, -0.996
O=CCN=CCBr + NO (hydroxylamine) → ON=CCN=CCBr + O (water): oxime formation, -0.587
O=CCN=CCBr + O (water) → OC(O)CN=CCBr: hydration of the carbonyl group, -0.455
O=CCN=CCBr + C (methane) → C=NCC=O + CCBr (bromoethane): exchange of groups with methane, 0.271
O=CCN=CCBr + ClCl (chlorine) → O=CCN=CC(Cl)Br + Cl (hydrogen chloride): chlorination of a saturated carbon, -1.093
O=CCN=CCC1CC1 + OO (hydrogen peroxide) → O=C(O)CN=CCC1CC1 + O (water): oxidation of the C(=O)-H group with hydrogen peroxide, -3.848
O=CCN=CCC1CC1 + C (methane) → C=NCC=O + CCC1CC1 (ethylcyclopropane): exchange of groups with methane, 0.364
O=CCN=CCC1CC1 + [H][H] (hydrogen) → O=CCNCCC1CC1: hydrogenation of the C=N bond, -0.903
O=CCN=CCC1CC1 + CO (methanol) → COC(O)CN=CCC1CC1: addition of methanol to the carbonyl group, -0.645
O=CCN=CCC1CC1 + [H][H] (hydrogen) → CCCCC=NCC=O: opening of the three-membered ring with hydrogen, -1.569
O=CCN=CCC1CC1 + [H][H] (hydrogen) → CC(C)CC=NCC=O: opening of the three-membered ring with hydrogen, -1.650
O=CCN=CCC1CC1 + [H][H] (hydrogen) → OCCN=CCC1CC1: hydrogenation of the C=O bond, -0.864
O=CCN=CCC1CC1 + O (water) → OC(O)CN=CCC1CC1: hydration of the carbonyl group, -0.446
O=CCN=CCF + C (methane) → C=NCC=O + CCF: exchange of groups with methane, 0.190
O=CCN=CCF + CO (methanol) → COC(O)CN=CCF: addition of methanol to the carbonyl group, -0.599
O=CCN=CCF + C#N (hydrogen cyanide) → N#CC(O)CN=CCF: addition of hydrogen cyanide to the carbonyl group, -0.715
O=CCN=CCF + ClCl (chlorine) → O=CC(Cl)N=CCF + Cl (hydrogen chloride): chlorination of a saturated carbon, -1.253
O=CCN=CCF + [H][H] (hydrogen) → OCCN=CCF: hydrogenation of the C=O bond, -0.876
O=CCN=CCF + NO (hydroxylamine) → ON=CCN=CCF + O (water): oxime formation, -0.586
O=CCN=CCF + OO (hydrogen peroxide) → O=C(O)CN=CCF + O (water): oxidation of the C(=O)-H group with hydrogen peroxide, -3.810
O=CCN=CCF + [H][H] (hydrogen) → O=CCNCCF: hydrogenation of the C=N bond, -1.045
O=CCN=CCS + OO (hydrogen peroxide) → O=C(O)CN=CCS + O (water): oxidation of the C(=O)-H group with hydrogen peroxide, -3.826
O=CCN=CCS + [H][H] (hydrogen) → O=CCNCCS: hydrogenation of the C=N bond, -0.928
O=CCN=CCS + C#N (hydrogen cyanide) → N#CC(O)CN=CCS: addition of hydrogen cyanide to the carbonyl group, -0.723
O=CCN=CCS + C (methane) → C=NCC=O + CCS: exchange of groups with methane, 0.349
O=CCN=CCS + O (water) → OC(O)CN=CCS: hydration of the carbonyl group, -0.455
O=CCN=CCS + C (methane) → CC=NCC=O + CS (methanethiol): exchange of groups with methane, 0.117
O=CCN=CCS + NO (hydroxylamine) → ON=CCN=CCS + O (water): oxime formation, -0.582
O=CCN=CCS + ClCl (chlorine) → O=CCN=CC(S)Cl + Cl (hydrogen chloride): chlorination of a saturated carbon, -1.112
O=CCN=CC[N+](=O)[O-] + ClCl (chlorine) → O=CCN=CC(Cl)[N+](=O)[O-] + Cl (hydrogen chloride): chlorination of a saturated carbon, -0.993
O=CCN=CC[N+](=O)[O-] + [H][H] (hydrogen) → O=[N+]([O-])CC=NCCO: hydrogenation of the C=O bond, -0.887
O=CCN=CC[N+](=O)[O-] + C#N (hydrogen cyanide) → N#CC(O)CN=CC[N+](=O)[O-]: addition of hydrogen cyanide to the carbonyl group, -0.714
O=CCN=CC[N+](=O)[O-] + CN (methylamine) → CN=CCN=CC[N+](=O)[O-] + O (water): imine formation with methylamine, -0.269
O=CCN=CC[N+](=O)[O-] + OO (hydrogen peroxide) → O=C(O)CN=CC[N+](=O)[O-] + O (water): oxidation of the C(=O)-H group with hydrogen peroxide, -3.817
O=CCN=CC[N+](=O)[O-] + NO (hydroxylamine) → O=[N+]([O-])CC=NCC=NO + O (water): oxime formation, -0.601
O=CCN=CC[N+](=O)[O-] + ClCl (chlorine) → O=CC(Cl)N=CC[N+](=O)[O-] + Cl (hydrogen chloride): chlorination of a saturated carbon, -1.246
O=CCN=CC[N+](=O)[O-] + CO (methanol) → COC(O)CN=CC[N+](=O)[O-]: addition of methanol to the carbonyl group, -0.666
O=[N+]([O-])CC=NCC(F)(F)F + [H][H] (hydrogen) → O=[N+]([O-])CCNCC(F)(F)F: hydrogenation of the C=N bond, -1.062
O=[N+]([O-])CC=NCC(F)(F)F + ClCl (chlorine) → O=[N+]([O-])CC=NC(Cl)C(F)(F)F + Cl (hydrogen chloride): chlorination of a saturated carbon, -1.145
O=[N+]([O-])CC=NCC(F)(F)F + C (methane) → CC(F)(F)F + CN=CC[N+](=O)[O-]: exchange of groups with methane, -0.034
O=[N+]([O-])CC=NCC(F)(F)F + 3 [H][H] (hydrogen) → NCC=NCC(F)(F)F + 2 O (water): reduction of the nitro group with hydrogen, -4.649
O=[N+]([O-])CC=NCC(F)(F)F + ClCl (chlorine) → O=[N+]([O-])C(Cl)C=NCC(F)(F)F + Cl (hydrogen chloride): chlorination of a saturated carbon, -0.997
O=[N+]([O-])CC=NCC(F)(F)F + C (methane) → CCN=CC[N+](=O)[O-] + FC(F)F (fluoroform): exchange of groups with methane, 0.251
O=[N+]([O-])CC=NCC1CC1 + ClCl (chlorine) → O=[N+]([O-])CC=NCC1(Cl)CC1 + Cl (hydrogen chloride): chlorination of a saturated carbon, -1.293
O=[N+]([O-])CC=NCC1CC1 + C (methane) → C=NCC1CC1 + CC[N+](=O)[O-]: exchange of groups with methane, 0.220
O=[N+]([O-])CC=NCC1CC1 + [H][H] (hydrogen) → O=[N+]([O-])CCNCC1CC1: hydrogenation of the C=N bond, -0.962
O=[N+]([O-])CC=NCC1CC1 + [H][H] (hydrogen) → CC(C)CN=CC[N+](=O)[O-]: opening of the three-membered ring with hydrogen, -1.663
O=[N+]([O-])CC=NCC1CC1 + C (methane) → CC=NCC1CC1 + C[N+](=O)[O-] (nitromethane): exchange of groups with methane, 0.053
O=[N+]([O-])CC=NCC1CC1 + [H][H] (hydrogen) → CCCCN=CC[N+](=O)[O-]: opening of the three-membered ring with hydrogen, -1.568
O=[N+]([O-])CC=NCC1CC1 + ClCl (chlorine) → O=[N+]([O-])CC=NCC1CC1Cl + Cl (hydrogen chloride): chlorination of a saturated carbon, -1.211
O=[N+]([O-])CC=NCC1CC1 + 3 [H][H] (hydrogen) → NCC=NCC1CC1 + 2 O (water): reduction of the nitro group with hydrogen, -4.590
O=[N+]([O-])CC=NCF + C (methane) → CC=NCF + C[N+](=O)[O-] (nitromethane): exchange of groups with methane, 0.001
O=[N+]([O-])CC=NCF + [H][H] (hydrogen) → O=[N+]([O-])CCNCF: hydrogenation of the C=N bond, -1.190
O=[N+]([O-])CC=NCF + 3 [H][H] (hydrogen) → NCC=NCF + 2 O (water): reduction of the nitro group with hydrogen, -4.638
O=[N+]([O-])CC=NCF + ClCl (chlorine) → O=[N+]([O-])C(Cl)C=NCF + Cl (hydrogen chloride): chlorination of a saturated carbon, -1.016
O=[N+]([O-])CC=NCF + ClCl (chlorine) → O=[N+]([O-])CC=NC(F)Cl + Cl (hydrogen chloride): chlorination of a saturated carbon, -1.216
O=[N+]([O-])CC=NCF + C (methane) → C=NCF + CC[N+](=O)[O-]: exchange of groups with methane, 0.167
O=[N+]([O-])CC=NCc1ccccc1 + ClCl (chlorine) → O=[N+]([O-])C(Cl)C=NCc1ccccc1 + Cl (hydrogen chloride): chlorination of a saturated carbon, -1.030
O=[N+]([O-])CC=NCc1ccccc1 + ClCl (chlorine) → O=[N+]([O-])CC=NCc1cccc(Cl)c1 + Cl (hydrogen chloride): chlorination of the aromatic ring, -1.273
O=[N+]([O-])CC=NCc1ccccc1 + C (methane) → CC=NCc1ccccc1 + C[N+](=O)[O-] (nitromethane): exchange of groups with methane, 0.039
O=[N+]([O-])CC=NCc1ccccc1 + ClCl (chlorine) → O=[N+]([O-])CC=NCc1ccccc1Cl + Cl (hydrogen chloride): chlorination of the aromatic ring, -1.297
O=[N+]([O-])CC=NCc1ccccc1 + O[N+](=O)[O-] (nitric acid) → O=[N+]([O-])CC=NCc1cccc([N+](=O)[O-])c1 + O (water): nitration of the aromatic ring with nitric acid, -1.317
O=[N+]([O-])CC=NCc1ccccc1 + [H][H] (hydrogen) → O=[N+]([O-])CCNCc1ccccc1: hydrogenation of the C=N bond, -1.074
O=[N+]([O-])CC=NCc1ccccc1 + O[N+](=O)[O-] (nitric acid) → O=[N+]([O-])CC=NCc1ccc([N+](=O)[O-])cc1 + O (water): nitration of the aromatic ring with nitric acid, -1.309
O=[N+]([O-])CC=NCc1ccccc1 + 3 [H][H] (hydrogen) → NCC=NCc1ccccc1 + 2 O (water): reduction of the nitro group with hydrogen, -4.602
O=[N+]([O-])CN=CCC(F)(F)F + ClCl (chlorine) → O=[N+]([O-])CN=CC(Cl)C(F)(F)F + Cl (hydrogen chloride): chlorination of a saturated carbon, -0.970
O=[N+]([O-])CN=CCC(F)(F)F + 3 [H][H] (hydrogen) → NCN=CCC(F)(F)F + 2 O (water): reduction of the nitro group with hydrogen, -4.733
O=[N+]([O-])CN=CCC(F)(F)F + [H][H] (hydrogen) → O=[N+]([O-])CNCCC(F)(F)F: hydrogenation of the C=N bond, -1.225
O=[N+]([O-])CN=CCC(F)(F)F + C (methane) → CCC=NC[N+](=O)[O-] + FC(F)F (fluoroform): exchange of groups with methane, 0.272
O=[N+]([O-])CN=CCC(F)(F)F + C (methane) → CC(F)(F)F + CC=NC[N+](=O)[O-]: exchange of groups with methane, -0.083
O=[N+]([O-])CN=CCC(F)(F)F + ClCl (chlorine) → O=[N+]([O-])C(Cl)N=CCC(F)(F)F + Cl (hydrogen chloride): chlorination of a saturated carbon, -1.160
O=[N+]([O-])CN=CCS + C (methane) → C=NC[N+](=O)[O-] + CCS: exchange of groups with methane, 0.386
O=[N+]([O-])CN=CCS + [H][H] (hydrogen) → O=[N+]([O-])CNCCS: hydrogenation of the C=N bond, -1.160
O=[N+]([O-])CN=CCS + ClCl (chlorine) → O=[N+]([O-])CN=CC(S)Cl + Cl (hydrogen chloride): chlorination of a saturated carbon, -1.097
O=[N+]([O-])CN=CCS + C (methane) → CC=NC[N+](=O)[O-] + CS (methanethiol): exchange of groups with methane, 0.116
O=[N+]([O-])CN=CCS + 3 [H][H] (hydrogen) → NCN=CCS + 2 O (water): reduction of the nitro group with hydrogen, -4.688
O=[N+]([O-])CN=CCS + ClCl (chlorine) → O=[N+]([O-])C(Cl)N=CCS + Cl (hydrogen chloride): chlorination of a saturated carbon, -1.172